# Calculated electron affinities of radicals (isolated molecules, 298.15 K, ±2 kJ/mol)

| radical | anion | electron affinity (kJ/mol) |
| --- | --- | --- |
| CN1CC2SCC3CC[N]CC32C1 | CN1CC2SCC3CC[N-]CC32C1 | 119 |
| N[C](Cl)C(=O)OCS | N[C-](Cl)C(=O)OCS | 160 |
| [CH2]C(=O)NCC=COC(C)=O | [CH2-]C(=O)NCC=COC(C)=O | 168 |
| [CH2]C(=O)NN1CCC(C(N)=O)CC1 | [CH2-]C(=O)NN1CCC(C(N)=O)CC1 | 172 |
| CC(=O)NN1CC[C](C(N)=O)CC1 | CC(=O)NN1CC[C-](C(N)=O)CC1 | 176 |
| C[Si](C)(C)C([O])CCN | C[Si](C)(C)C([O-])CCN | 177 |
| CC(=O)[N]N1CCC(C(N)=O)CC1 | CC(=O)[N-]N1CCC(C(N)=O)CC1 | 199 |
| [NH]c1cccnc1F | [NH-]c1cccnc1F | 200 |
| [CH2]C(=O)OC=CCNC(C)=O | [CH2-]C(=O)OC=CCNC(C)=O | 244 |
| NC(Cl)C(=O)OC[S] | NC(Cl)C(=O)OC[S-] | 255 |
| CC(=O)[N]CC=COC(C)=O | CC(=O)[N-]CC=COC(C)=O | 280 |
| CC(=O)NN1CCC(C([NH])=O)CC1 | CC(=O)NN1CCC(C([NH-])=O)CC1 | 317 |
| [O]C(=O)OC1CCCC1 | O=C([O-])OC1CCCC1 | 351 |